Computed positions (Å) and forces (eV/Å, ±0.009), distorted molecules. Atoms in the order of the SMILES, hydrogens last

O=C(O)CCO/C=C/c1ccc(F)cc1:

Energy above the relaxed shape: 0.703 eV

atom x y z Fx Fy Fz
O1 1.980 4.147 0.706 0.006 0.005 -0.001
C2 2.945 3.637 0.199 -0.039 -0.019 -0.005
O3 4.106 4.293 0.016 0.017 0.003 0.000
C4 3.020 2.225 -0.304 -0.025 -0.061 -0.013
C5 1.706 1.504 -0.116 -0.405 -0.422 0.047
O6 1.897 0.184 -0.591 0.037 -1.674 -0.511
C7 0.864 -0.765 -0.529 -3.669 10.189 4.134
C8 -0.385 -0.352 -0.011 2.230 -2.273 -1.327
C9 -1.468 -1.340 0.071 -0.163 0.201 0.092
C10 -2.797 -0.905 0.027 -0.035 -0.014 0.010
C11 -3.857 -1.802 0.080 0.008 0.024 0.003
C12 -3.573 -3.150 0.183 -0.017 0.015 -0.018
F13 -4.590 -4.028 0.236 -0.007 -0.013 0.007
C14 -2.275 -3.624 0.245 0.013 -0.019 -0.013
C15 -1.230 -2.712 0.198 0.017 -0.037 -0.001
H16 3.973 5.183 0.365 -0.002 0.001 0.000
H17 3.303 2.243 -1.356 0.012 0.000 -0.013
H18 3.820 1.709 0.225 0.015 -0.006 0.008
H19 1.417 1.486 0.938 -0.005 0.027 0.001
H20 0.909 1.998 -0.675 -0.017 0.024 -0.002
H21 1.085 -1.631 -0.853 1.726 -5.913 -2.306
H22 -0.624 0.655 0.298 0.334 -0.006 -0.127
H23 -3.004 0.154 -0.062 0.001 -0.024 0.006
H24 -4.883 -1.469 0.041 -0.010 -0.007 0.002
H25 -2.096 -4.684 0.344 -0.004 0.005 0.004
H26 -0.215 -3.075 0.283 -0.021 -0.008 0.020

C=C(C)/C=C\c1ccc(Cl)cc1:

Energy above the relaxed shape: 0.450 eV

atom x y z Fx Fy Fz
C1 -1.782 0.229 3.143 0.310 0.574 0.107
C2 -1.096 0.205 1.980 -1.537 -1.733 1.094
C3 -1.428 -0.852 0.997 0.783 -0.051 -1.988
C4 -0.057 1.118 1.804 3.424 2.465 -1.926
C5 0.801 1.342 0.710 -1.429 -0.536 2.646
C6 0.855 0.524 -0.516 -0.561 1.962 0.681
C7 1.663 -0.553 -0.617 1.513 -1.590 0.771
C8 1.745 -1.249 -1.810 1.251 -1.520 -0.995
C9 1.054 -0.827 -2.929 -1.063 0.847 0.607
Cl10 1.124 -1.710 -4.414 0.065 0.105 0.104
C11 0.192 0.302 -2.809 0.937 -1.599 -1.347
C12 0.140 0.966 -1.618 -0.796 0.464 -0.446
H13 -2.609 -0.416 3.365 -0.143 -0.329 -0.096
H14 -1.519 0.948 3.907 -0.050 0.081 0.012
H15 -0.564 -1.536 0.776 -0.715 0.732 0.220
H16 -1.724 -0.384 0.024 0.281 -0.511 0.653
H17 -2.243 -1.455 1.329 -0.568 -0.356 0.318
H18 0.116 1.797 2.649 -0.143 -0.197 -0.339
H19 1.530 2.152 0.832 -0.281 -0.340 -0.152
H20 2.283 -0.904 0.242 -0.698 0.416 -0.733
H21 2.420 -2.136 -1.920 -0.720 0.897 0.259
H22 -0.373 0.570 -3.694 -0.044 0.259 0.234
H23 -0.519 1.827 -1.571 0.183 -0.040 0.315